Electron affinities of radicals, computed (gas phase, 298.15 K, ±0.02 eV)

radical: anion, electron affinity (eV)
- [CH2]C(=O)Nc1ccc2c(C3CC3)c[nH]c2c1: [CH2-]C(=O)Nc1ccc2c(C3CC3)c[nH]c2c1, 1.843
- CC(=O)[N]c1ccc2c(C3CC3)c[nH]c2c1: CC(=O)[N-]c1ccc2c(C3CC3)c[nH]c2c1, 2.478
- CC(=O)Nc1ccc2c(c1)[N]C=C2C1CC1: CC(=O)Nc1ccc2c(C3CC3)c[n-]c2c1, 2.515
- [NH]CCNC(=O)C(N)C(F)(F)F: [NH-]CCNC(=O)C(N)C(F)(F)F, 1.673
- NCC[N]C(=O)C(N)C(F)(F)F: NCC[N-]C(=O)C(N)C(F)(F)F, 3.370
- NCCNC(=O)[C](N)C(F)(F)F: NCCNC(=O)[C-](N)C(F)(F)F, 1.979
- [NH]C(C(=O)NCCN)C(F)(F)F: [NH-]C(C(=O)NCCN)C(F)(F)F, 2.237
- [O]Cc1cc(CO)c(Br)o1: [O-]Cc1cc(CO)c(Br)o1, 2.487
- [O]Cc1cc(CO)oc1Br: [O-]Cc1cc(CO)oc1Br, 2.354